# Calculated vibrations of C=C([C@@H]1CO1)[S@@](C)=O, C5H8O2S (gas phase, harmonic)

Frequencies (harmonic, cm-1): 72, 97, 166, 195, 222, 277, 294, 355, 397, 502, 586, 614, 697, 743, 829, 858, 945, 955, 963, 982, 1021, 1100, 1115, 1163, 1172, 1251, 1292, 1326, 1373, 1446, 1464, 1470, 1525, 1677, 3051, 3118, 3140, 3142, 3159, 3174, 3218, 3241
Zero-point energy: 325 kJ/mol
Entropy at 298.15 K (vibrations below 60 cm^-1 counted as 60): 384.6 J/(mol K)
Rotational constants (GHz): 2.846, 1.402, 1.161